**Reaction enthalpies from bond strengths, computed (isolated molecules, 298.15 K, bond dissociation enthalpies in kJ/mol, from a machine-learned potential, ±2 kJ/mol)**

O=CCNC(=O)CC(F)(F)F + Cl (hydrogen chloride) → O=C(Cl)CC(F)(F)F + NCC=O; broken C-N in O=CCNC(=O)CC(F)(F)F 413.8, Cl-H in Cl (hydrogen chloride) 431.1; formed C-Cl in O=C(Cl)CC(F)(F)F 346.7, N-H in NCC=O 421.6; ΔH 844.9 - 768.3 = 76.6 kJ/mol